A relaxed molecule, calculated positions (Å). Atoms in the order of the SMILES, hydrogens last

atom x y z
C1 1.45 -1.81 -1.22
N2 1.02 -1.13 -0.02
C3 0.49 0.02 -0.07
C4 0.20 0.89 -1.26
C5 -1.27 0.78 -1.70
C6 -1.60 -0.57 -2.14
N7 -1.82 -1.66 -2.49
C8 0.02 0.63 1.24
O9 -0.60 1.67 1.28
O10 0.35 -0.09 2.31
C11 -0.11 0.47 3.55
H12 0.79 -2.66 -1.36
H13 1.45 -1.22 -2.13
H14 2.45 -2.20 -1.04
H15 0.38 1.93 -0.99
H16 0.85 0.63 -2.10
H17 -1.47 1.47 -2.52
H18 -1.93 1.05 -0.87
H19 0.21 -0.22 4.31
H20 -1.19 0.57 3.54
H21 0.33 1.45 3.70

SMILES: C/N=C(\CCC#N)C(=O)OC